Computed tautomers (isolated molecules, 298.15 K, machine-learned potential, ±3 kJ/mol):

| tautomer A | tautomer B | ΔH (A to B) (kJ/mol) | ΔG (A to B) (kJ/mol) |
| --- | --- | --- | --- |
| CP(CC(=O)OC[N+](=O)[O-])c1ccc(NN)cc1 | CP(C=C(O)OC=[N+]([O-])O)c1ccc(NN)cc1 | 171 | 167 |
| CP(CC(=O)OC[N+](=O)[O-])c1ccc(NN)cc1 | CP(CC(=O)OC=[N+]([O-])O)c1ccc(NN)cc1 | 69 | 72 |
| CP(CC(=O)OC[N+](=O)[O-])c1ccc(NN)cc1 | CP(C=C(O)OC[N+](=O)[O-])c1ccc(NN)cc1 | 98 | 97 |
| CC(C)CNC(=O)C(N)C#N | CC(C)CN=C(O)C(N)C#N | 59 | 61 |
| CC(C)CNC(=O)C(N)C#N | CC(C)CNC(O)=C(N)C#N | 47 | 49 |
| CC(C)CNC(=O)C(N)C#N | CC(C)CNC(O)C(=N)C#N | 98 | 98 |